Bonds broken and formed (calculated, isolated molecules, 298.15 K, bond dissociation enthalpies in kcal/mol, machine-learned potential, ±0.5 kcal/mol)

NC(=O)Cn1ncnn1 + hydrogen chloride, Cl -> ClCn1ncnn1 + formamide, NC=O: ΔH 14.9 kcal/mol
  broken: C-C in NC(=O)Cn1ncnn1 80.9, Cl-H in hydrogen chloride, Cl 103.0
  formed: C-Cl in ClCn1ncnn1 75.2, C-H in formamide, NC=O 93.8